Conformers of O=[N+]([O-])c1ccc([C@@H]2C[C@@H]2C2CCC2)cc1, calculated (gas phase, atoms numbered as in the SMILES, hydrogens last, ±0.1 kcal/mol)

conformer  shape                                                     relative energy (kcal/mol)
1          O1-N2-C4-C5 179°; C6-C7-C8-C9 152°; C9-C10-C11-C12 -163°  0.00
2          O1-N2-C4-C5 177°; C6-C7-C8-C9 146°; C9-C10-C11-C12 84°    0.85
3          O1-N2-C4-C5 1°; C6-C7-C8-C9 -28°; C9-C10-C11-C12 -166°    1.05
4          O1-N2-C4-C5 -2°; C6-C7-C8-C9 138°; C9-C10-C11-C12 -16°    2.17
5          O1-N2-C4-C5 180°; C6-C7-C8-C9 -27°; C9-C10-C11-C12 -36°   2.63